Computed deprotonation enthalpies (gas phase, 298.15 K, ±2 kJ/mol)

C#CCC(O)CC(=O)Cc1cccs1

ion formed	atom	deprotonation enthalpy (kJ/mol)
C#CCC(O)CC(=O)[CH-]c1cccs1	C	1422.9
C#CCC(O)[CH-]C(=O)Cc1cccs1	C	1453.9
C#CCC([O-])CC(=O)Cc1cccs1	O	1480.0
[C-]#CCC(O)CC(=O)Cc1cccs1	C	1516.9

C#CCC(O)CC(C)=O

ion formed	atom	deprotonation enthalpy (kJ/mol)
C#CCC(O)CC([CH2-])=O	C	1479.7
C#CCC(O)[CH-]C(C)=O	C	1482.0
C#CCC([O-])CC(C)=O	O	1512.5
[C-]#CCC(O)CC(C)=O	C	1540.9

C#CCCC(=O)CC(O)C#N

ion formed	atom	deprotonation enthalpy (kJ/mol)
C#CCCC(=O)[CH-]C(O)C#N	C	1419.3
C#CC[CH-]C(=O)CC(O)C#N	C	1424.6
C#CCCC(=O)CC([O-])C#N	O	1443.7
[C-]#CCCC(=O)CC(O)C#N	C	1530.2
C#CCCC(=O)C[C-](O)C#N	C	1548.4

C=C(C)C(O)CC(=O)Cc1ccc(C#N)cc1

ion formed	atom	deprotonation enthalpy (kJ/mol)
C=C(C)C(O)CC(=O)[CH-]c1ccc(C#N)cc1	C	1399.3
C=C(C)C(O)[CH-]C(=O)Cc1ccc(C#N)cc1	C	1427.6
C=C(C)C([O-])CC(=O)Cc1ccc(C#N)cc1	O	1462.3